**Isomers, calculated (isolated molecules, 298.15 K, ±1.1 kJ/mol)**

**C12H24ClN2OP**

isomer: ΔH relative to the lowest isomer listed (kJ/mol)
CC(=O)N(C)[C@]1(P(C)C)CNCCCC[C@H]1Cl: 16.3
CC(=O)N(C)[C@]1(P(C)C)CNCCCC[C@@H]1Cl: 0.0

**C12H14ClNS**

C=C[C@H](CCl)S/C=C\c1ccc(N)cc1: 2.5
C=C[C@H](CCl)S/C=C/c1ccc(N)cc1: 0.0